## Bonds broken and formed, calculated (isolated molecules, 298.15 K, bond dissociation enthalpies in kJ/mol, ±1.8 kJ/mol)

C1COC1 + chloromethane, CCl → CC1CCO1 + hydrogen chloride, Cl; broken C-H in C1COC1 397, C-Cl in chloromethane, CCl 350; formed C-C in CC1CCO1 371, H-Cl in hydrogen chloride, Cl 431; ΔH 747 - 802 = -55 kJ/mol